Computed deprotonation enthalpies (isolated molecules, 298.15 K, machine-learned potential, ±2 kJ/mol)

COC(=O)CC(C=O)CCC(C)(C)C:

| ion formed | atom | deprotonation enthalpy (kJ/mol) |
| --- | --- | --- |
| COC(=O)C[C-](C=O)CCC(C)(C)C | C | 1492 |
| COC(=O)[CH-]C(C=O)CCC(C)(C)C | C | 1501 |

COC(=O)CC(CCC=O)C(F)(F)F:

| ion formed | atom | deprotonation enthalpy (kJ/mol) |
| --- | --- | --- |
| COC(=O)CC(C[CH-]C=O)C(F)(F)F | C | 1465 |
| COC(=O)[CH-]C(CCC=O)C(F)(F)F | C | 1482 |

COC(=O)CC(CCSC)OC(C)=O:

| ion formed | atom | deprotonation enthalpy (kJ/mol) |
| --- | --- | --- |
| COC(=O)[CH-]C(CCSC)OC(C)=O | C | 1493 |
| [CH2-]C(=O)OC(CCSC)CC(=O)OC | C | 1527 |